Geometry, computed (gas phase, Å, at the energy minimum):

CC(=O)[C@@]1(S(=O)(=O)c2nc[nH]n2)SC[C@@H]2CCCC[C@@H]21, C12H17N3O3S2

Rotational constants (GHz): 0.462, 0.275, 0.236

37
C12H17N3O3S2
H -1.190 -1.517 -1.437
C 0.951 1.062 -3.240
N 3.339 1.659 -0.555
S -1.705 1.362 -1.474
C -2.415 -1.868 1.781
C -1.562 -1.117 -0.492
C -0.097 0.778 -0.816
H 0.202 1.836 -3.353
H 4.366 -0.140 1.930
H 0.940 0.384 -4.090
C -2.618 -0.068 -0.821
C 3.788 0.457 1.247
O 0.955 3.141 -1.241
O 0.120 2.702 1.049
H -0.382 -1.872 2.473
C -0.790 0.056 1.612
H -3.277 -1.195 1.797
N 2.530 0.815 1.391
C -2.090 -2.277 0.350
H -2.964 -2.712 -0.140
H -1.595 0.795 1.600
C 0.782 0.243 -1.990
H -3.305 -0.409 -1.593
H -3.187 0.236 0.054
H 1.931 1.538 -3.184
H -1.451 -0.868 3.436
H 0.057 0.530 2.099
H -1.322 -3.055 0.371
O 1.321 -0.834 -1.874
H -2.698 -2.749 2.360
N 4.279 0.953 0.096
C -0.410 -0.354 0.187
S 0.740 2.246 -0.149
C -1.220 -1.169 2.414
C 2.312 1.549 0.269
H 5.198 0.860 -0.299
H 0.469 -0.998 0.231

CC(=O)[C@@]1(S(=O)(=O)c2nc[nH]n2)SC[C@@H]2CCCC[C@H]21, C12H17N3O3S2

Rotational constants (GHz): 0.422, 0.293, 0.236

37
C12H17N3O3S2
H 1.696 -2.399 -0.938
C 0.677 0.097 -0.381
H 3.050 -1.214 1.525
O -0.245 1.076 2.117
O -2.700 1.930 -1.377
C 1.699 -2.120 0.120
H -0.413 -1.708 0.124
H 4.118 0.352 -0.083
H 2.008 1.100 0.965
C 0.511 -1.203 0.408
H 1.594 -3.043 0.692
H 3.220 -0.380 -1.407
H 2.726 2.781 -0.642
H 2.235 1.752 -2.007
H 3.857 -2.110 0.247
O -1.214 0.412 -2.662
C 2.007 0.791 -0.083
N -3.079 -0.512 0.568
H -4.044 -2.127 1.586
H -2.922 2.001 1.313
S 0.351 2.737 -0.876
C -3.547 -1.733 0.717
H 0.700 -0.164 -1.445
H -1.969 3.309 0.632
H -3.561 -3.402 -0.606
N -2.674 -1.708 -1.318
S -1.769 0.847 -1.422
H 0.460 -0.987 1.473
C 3.181 -0.146 -0.338
C 2.020 2.021 -0.973
C -0.862 1.537 1.184
C -0.416 1.180 -0.255
C -2.562 -0.554 -0.687
C -1.973 2.529 1.387
C 3.022 -1.439 0.455
H -1.864 2.950 2.383
N -3.315 -2.451 -0.397

CC(=O)[C@@]1(S(=O)(=O)c2nc[nH]n2)SC[C@H]2CCCC[C@@H]21, C12H17N3O3S2

Rotational constants (GHz): 0.420, 0.300, 0.240

37
C12H17N3O3S2
N 1.359 -0.121 -2.917
H -0.684 1.604 -4.595
H 4.067 -1.716 -0.366
S -0.209 -1.680 -1.289
H -0.206 2.762 1.556
H 2.974 -1.860 -1.757
C 0.101 -0.444 -2.520
N -0.878 0.200 -3.127
O -1.611 -1.669 -1.024
O 2.635 0.290 0.152
O 0.443 -2.868 -1.744
H 0.311 1.654 -0.591
C -1.087 -0.442 1.796
C -0.453 -1.597 2.552
H -2.430 0.266 3.331
C 3.041 -1.900 -0.671
H 2.711 -2.885 -0.353
H -1.184 -2.305 2.937
N -0.190 0.989 -3.973
C -1.628 0.657 2.702
C 0.686 -1.074 0.177
C -2.125 1.839 1.872
H -1.409 3.195 0.352
H -1.894 -0.830 1.171
C -0.496 1.268 0.035
H -0.828 0.993 3.370
C 2.184 -0.798 -0.117
S 0.607 -2.475 1.360
H 0.165 -1.235 3.373
H 1.875 1.323 -4.409
C -1.028 2.367 0.952
C 1.134 0.794 -3.837
H 0.800 0.509 1.533
C 0.009 0.109 0.889
H -1.303 0.929 -0.617
H -2.482 2.632 2.529
H -2.977 1.517 1.266